## Computed proton affinities (isolated molecules, 298.15 K, from a machine-learned potential, ±2 kJ/mol)

### C=CC(SC#N)C1CC1

ion formed	atom	proton affinity (kJ/mol)
C=CC(SC#[NH+])C1CC1	N	829.8
C=CC([SH+]C#N)C1CC1	S	733.1

### C=CC(SC#N)C1CO1

ion formed	atom	proton affinity (kJ/mol)
C=CC(SC#[NH+])C1CO1	N	821.6
C=CC(SC#N)C1C[OH+]1	O	773.8
C=CC([SH+]C#N)C1CO1	S	725.6

### C=CC(SC#N)N(C)C

ion formed	atom	proton affinity (kJ/mol)
C=CC(SC#N)[NH+](C)C	N	904.4

### C=CC(SC#N)P(C)C

ion formed	atom	proton affinity (kJ/mol)
C=CC(SC#N)[PH+](C)C	P	918.7
C=CC(SC#[NH+])P(C)C	N	828.2
C=CC([SH+]C#N)P(C)C	S	731.7

### C=CC(SC#N)S(C)=O

ion formed	atom	proton affinity (kJ/mol)
C=CC(SC#N)S(C)=[OH+]	O	867.6

### C=CC(SC)SC#N

ion formed	atom	proton affinity (kJ/mol)
C=CC(SC#N)[SH+]C	S	802.9